Heats of reaction (calculated, isolated molecules, 298.15 K, machine-learned potential, ±3 kJ/mol)

| reaction | reaction enthalpy (kJ/mol) | ΔG (kJ/mol) |
| --- | --- | --- |
| CCNS(=O)(=O)CS + ClCl → CC(Cl)NS(=O)(=O)CS + Cl | -127 | -123 |
| CCNS(=O)(=O)CS + ClCl → O=S(=O)(CS)NCCCl + Cl | -116 | -113 |